Torsional energies of CC#CN1C[C@@H]1Cc1ccccc1, computed (gas phase, the rest relaxed at each angle, atoms numbered as in the SMILES, hydrogens last, ±0.004 eV)

{"c5_c6_c7_c8_angle_degrees": 0, "energy_ev": 0.070}
{"c5_c6_c7_c8_angle_degrees": 15, "energy_ev": 0.068}
{"c5_c6_c7_c8_angle_degrees": 30, "energy_ev": 0.077}
{"c5_c6_c7_c8_angle_degrees": 45, "energy_ev": 0.083}
{"c5_c6_c7_c8_angle_degrees": 60, "energy_ev": 0.057}
{"c5_c6_c7_c8_angle_degrees": 75, "energy_ev": 0.023}
{"c5_c6_c7_c8_angle_degrees": 90, "energy_ev": 0.007}
{"c5_c6_c7_c8_angle_degrees": 105, "energy_ev": 0.020}
{"c5_c6_c7_c8_angle_degrees": 120, "energy_ev": 0.055}
{"c5_c6_c7_c8_angle_degrees": 135, "energy_ev": 0.098}
{"c5_c6_c7_c8_angle_degrees": 150, "energy_ev": 0.119}
{"c5_c6_c7_c8_angle_degrees": 165, "energy_ev": 0.090}
{"c5_c6_c7_c8_angle_degrees": 180, "energy_ev": 0.036}
{"c5_c6_c7_c8_angle_degrees": 195, "energy_ev": 0.000}
{"c5_c6_c7_c8_angle_degrees": 210, "energy_ev": 0.021}
{"c5_c6_c7_c8_angle_degrees": 225, "energy_ev": 0.057}
{"c5_c6_c7_c8_angle_degrees": 240, "energy_ev": 0.116}
{"c5_c6_c7_c8_angle_degrees": 255, "energy_ev": 0.221}
{"c5_c6_c7_c8_angle_degrees": 270, "energy_ev": 0.291}
{"c5_c6_c7_c8_angle_degrees": 285, "energy_ev": 0.280}
{"c5_c6_c7_c8_angle_degrees": 300, "energy_ev": 0.231}
{"c5_c6_c7_c8_angle_degrees": 315, "energy_ev": 0.169}
{"c5_c6_c7_c8_angle_degrees": 330, "energy_ev": 0.123}
{"c5_c6_c7_c8_angle_degrees": 345, "energy_ev": 0.088}